Bond dissociation enthalpies (calculated, gas phase, 298.15 K, some bonds left out, machine-learned potential, ±1.8 kJ/mol)

NC(Cl)CC(F)F:

| bond | radicals formed | bond dissociation enthalpy (kJ/mol) |
| --- | --- | --- |
| C-N | [NH2] + FC(F)C[CH]Cl | 374.6 |
| C-Cl | N[CH]CC(F)F + [Cl] | 342.9 |
| C-C | N[CH]Cl + [CH2]C(F)F | 373.4 |
| C-C | [CH2]C(N)Cl + F[CH]F | 398.2 |
| C-F | NC(Cl)C[CH]F + [F] | 507.0 |
| N-H | [NH]C(Cl)CC(F)F + [H] | 437.0 |
| C-H | N[C](Cl)CC(F)F + [H] | 396.5 |
| C-H | NC(Cl)[CH]C(F)F + [H] | 426.7 |
| C-H | NC(Cl)C[C](F)F + [H] | 428.8 |

NC(Cl)CO:

| bond | radicals formed | bond dissociation enthalpy (kJ/mol) |
| --- | --- | --- |
| C-N | [NH2] + OC[CH]Cl | 384.1 |
| C-Cl | N[CH]CO + [Cl] | 351.9 |
| C-C | N[CH]Cl + [CH2]O | 361.8 |
| C-O | [CH2]C(N)Cl + [OH] | 401.9 |
| N-H | [NH]C(Cl)CO + [H] | 437.7 |
| C-H | N[C](Cl)CO + [H] | 401.9 |
| C-H | NC(Cl)[CH]O + [H] | 401.4 |
| O-H | NC(Cl)C[O] + [H] | 450.8 |

NC(F)Cc1ccncc1:

| bond | radicals formed | bond dissociation enthalpy (kJ/mol) |
| --- | --- | --- |
| C-N | [NH2] + F[CH]Cc1ccncc1 | 404.9 |
| C-F | N[CH]Cc1ccncc1 + [F] | 481.9 |
| C-C | N[CH]F + [CH2]c1ccncc1 | 339.3 |
| C-C | [CH2]C(N)F + [c]1ccncc1 | 436.3 |
| N-H | [NH]C(F)Cc1ccncc1 + [H] | 440.1 |
| C-H | N[C](F)Cc1ccncc1 + [H] | 411.7 |
| C-H | NC(F)[CH]c1ccncc1 + [H] | 383.4 |
| C-H | NC(F)Cc1[c]cncc1 + [H] | 474.1 |
| C-H | NC(F)Cc1c[c]ncc1 + [H] | 448.6 |

NC(N)CCl:

| bond | radicals formed | bond dissociation enthalpy (kJ/mol) |
| --- | --- | --- |
| C-N | [NH2] + N[CH]CCl | 337.0 |
| C-C | N[CH]N + [CH2]Cl | 347.7 |
| C-Cl | [CH2]C(N)N + [Cl] | 360.2 |
| N-H | [NH]C(N)CCl + [H] | 428.5 |
| C-H | NC(N)[CH]Cl + [H] | 415.3 |

NC(O)CB(O)O:

| bond | radicals formed | bond dissociation enthalpy (kJ/mol) |
| --- | --- | --- |
| C-N | [NH2] + O[CH]CB(O)O | 379.6 |
| C-O | N[CH]CB(O)O + [OH] | 401.2 |
| C-C | N[CH]O + [CH2]B(O)O | 364.8 |
| C-B | [CH2]C(N)O + O[B]O | 456.3 |
| B-O | NC(O)C[B]O + [OH] | 645.0 |
| N-H | [NH]C(O)CB(O)O + [H] | 429.8 |
| C-H | N[C](O)CB(O)O + [H] | 396.0 |
| O-H | NC([O])CB(O)O + [H] | 442.5 |
| C-H | NC(O)[CH]B(O)O + [H] | 407.3 |
| O-H | NC(O)CB([O])O + [H] | 489.4 |

NC(O)CO:

| bond | radicals formed | bond dissociation enthalpy (kJ/mol) |
| --- | --- | --- |
| C-N | [NH2] + O[CH]CO | 369.1 |
| C-O | N[CH]CO + [OH] | 397.5 |
| C-C | N[CH]O + [CH2]O | 357.2 |
| C-O | [CH2]C(N)O + [OH] | 403.8 |
| N-H | [NH]C(O)CO + [H] | 428.1 |
| C-H | N[C](O)CO + [H] | 395.0 |
| O-H | NC([O])CO + [H] | 441.6 |
| C-H | NC(O)[CH]O + [H] | 391.3 |
| O-H | NC(O)C[O] + [H] | 440.8 |